**Conformers, computed (isolated molecules, atoms numbered as in the SMILES, hydrogens last, machine-learned potential, ±0.1 kcal/mol)**

C=C(OC)c1c[nH]nc1C(C)(C)C:

conformer: shape | relative energy (kcal/mol)
1: C1-C2-O3-C4 4°; C1-C2-C5-C6 48°; N8-C9-C10-C11 -137° | 0.00
2: C1-C2-O3-C4 -3°; C1-C2-C5-C6 -90°; N8-C9-C10-C11 -13° | 1.29

CCOc1nnc2ccccc2c1O[C@@H](O)OC:

1: C1-C2-O3-C4 177°; C2-O3-C4-N5 8°; C12-C13-O14-C15 -136°; C13-O14-C15-O16 -91°; O14-C15-O16-H29 63° | 0.00
2: C1-C2-O3-C4 179°; C2-O3-C4-N5 1°; C12-C13-O14-C15 142°; C13-O14-C15-O16 -169°; O14-C15-O16-H29 60° | 0.79
3: C1-C2-O3-C4 80°; C2-O3-C4-N5 3°; C12-C13-O14-C15 141°; C13-O14-C15-O16 -169°; O14-C15-O16-H29 61° | 1.27
4: C1-C2-O3-C4 178°; C2-O3-C4-N5 1°; C12-C13-O14-C15 132°; C13-O14-C15-O16 107°; O14-C15-O16-H29 -66° | 1.82
5: C1-C2-O3-C4 -176°; C2-O3-C4-N5 -7°; C12-C13-O14-C15 139°; C13-O14-C15-O16 -168°; O14-C15-O16-H29 33° | 2.03

NCCC(=O)O/N=C/c1ccco1:

1: H14-N1-C2-C3 73°; N1-C2-C3-C4 -67°; C2-C3-C4-O5 -1°; C3-C4-O6-N7 0°; C4-O6-N7-C8 179° | 0.00
2: H14-N1-C2-C3 -61°; N1-C2-C3-C4 64°; C2-C3-C4-O5 6°; C3-C4-O6-N7 -178°; C4-O6-N7-C8 -178° | 0.44
3: H14-N1-C2-C3 -169°; N1-C2-C3-C4 -66°; C2-C3-C4-O5 -5°; C3-C4-O6-N7 178°; C4-O6-N7-C8 176° | 0.47
4: H14-N1-C2-C3 175°; N1-C2-C3-C4 -177°; C2-C3-C4-O5 1°; C3-C4-O6-N7 179°; C4-O6-N7-C8 176° | 1.51
5: H14-N1-C2-C3 175°; N1-C2-C3-C4 -177°; C2-C3-C4-O5 2°; C3-C4-O6-N7 1°; C4-O6-N7-C8 -178° | 1.55